# Geometry of Cc1nnccc1[Si](C)(C)C/C=N/O, C9H15N3OSi (calculated, gas phase, Å, at the energy minimum)

Rotational constants (GHz): 0.652, 0.527, 0.402

29
Cc1nnccc1[Si](C)(C)C/C=N/O
H -0.7938 0.3083 2.4610
H -1.4055 -1.5933 -2.4708
H -1.4402 3.2664 -2.4704
H -1.7973 -2.9663 0.7307
H 0.3323 -1.2977 -2.5498
H 0.8314 0.9519 2.2092
N -0.7967 2.9763 0.6949
H -0.2784 -2.8339 -1.9380
C -0.6007 1.6596 0.7952
N 2.8527 0.1420 0.7214
H 1.2946 -2.6070 0.4875
C -0.4583 -1.7578 -1.9556
H -1.9472 -1.5464 1.7642
C -1.0131 1.3735 -1.5103
H 1.0815 -1.3411 1.6954
C -1.1974 2.7541 -1.5495
O 3.8777 0.7430 -0.0280
H -1.1137 0.7987 -2.4214
H -0.4328 1.9913 2.8830
H 2.6422 -1.0046 -0.9587
C 2.2945 -0.7862 0.0496
N -1.0977 3.5307 -0.4801
C 1.1434 -1.5323 0.6244
C -0.2312 1.1955 2.1720
H -2.8530 -1.6359 0.2555
Si -0.4928 -1.0963 -0.2105
H 4.2066 1.4152 0.5723
C -0.7062 0.7722 -0.3013
C -1.9008 -1.8799 0.7281